Calculated electron affinities of radicals (gas phase, 298.15 K, ±2 kJ/mol):

radical: anion, electron affinity (kJ/mol)
CC(=O)NCNC(=O)[C](N)C1CC1: CC(=O)NCNC(=O)[C-](N)C1CC1, 133.7
[CH2]C(=O)NN1CCN(C2CC2)CC1: [CH2-]C(=O)NN1CCN(C2CC2)CC1, 162.3
CC(=O)[N]N1CCN(C2CC2)CC1: CC(=O)[N-]N1CCN(C2CC2)CC1, 185.6
[CH2]C(=O)NCNC(=O)C(N)C1CC1: [CH2-]C(=O)NCNC(=O)C(N)C1CC1, 188.9
[CH2]C(=O)C1CN(Cc2ccccc2)CCO1: [CH2-]C(=O)C1CN(Cc2ccccc2)CCO1, 192.3
CC(=O)[CH]OC(=O)NCC(C)=O: CC(=O)[CH-]OC(=O)NCC(C)=O, 195.9
[CH2]C(=O)NCNC(=O)CP(=O)(OC)OC: [CH2-]C(=O)NCNC(=O)CP(=O)(OC)OC, 206.7
COC1=C[N]c2cc(SC)ccc21: COc1c[n-]c2cc(SC)ccc12, 213.4
[CH2]C(=O)COC(=O)NCC(C)=O: [CH2-]C(=O)COC(=O)NCC(C)=O, 239.0
[CH2]C(=O)CNC(=O)OCC(C)=O: [CH2-]C(=O)CNC(=O)OCC(C)=O, 245.8
CC#CC(C)([O])OC: CC#CC(C)([O-])OC, 254.8
CC(=O)[N]CNC(=O)C(N)C1CC1: CC(=O)[N-]CNC(=O)C(N)C1CC1, 289.2
COP(=O)([CH]C(=O)NCNC(C)=O)OC: COP(=O)([CH-]C(=O)NCNC(C)=O)OC, 299.3
COP(=O)(CC(=O)[N]CNC(C)=O)OC: COP(=O)(CC(=O)[N-]CNC(C)=O)OC, 323.8
CC(=O)C[N]C(=O)OCC(C)=O: CC(=O)C[N-]C(=O)OCC(C)=O, 329.8
COP(=O)(CC(=O)NC[N]C(C)=O)OC: COP(=O)(CC(=O)NC[N-]C(C)=O)OC, 334.7